## Proton affinities (computed, isolated molecules, 298.15 K, ±0.02 eV)

### COC1CCCNC1

ion formed	atom	proton affinity (eV)
COC1CCC[NH2+]C1	N	10.066

### CSCC(OC(C)=O)c1ccccc1

ion formed	atom	proton affinity (eV)
C[SH+]CC(OC(C)=O)c1ccccc1	S	8.900
CSCC(OC(C)=[OH+])c1ccccc1	O	8.854
CSCC([OH+]C(C)=O)c1ccccc1	O	8.374

### CC(=O)N1CCCNC1

ion formed	atom	proton affinity (eV)
CC(=O)N1CCC[NH2+]C1	N	9.748
CC(=[OH+])N1CCCNC1	O	9.526

### COC(=O)CC(C)(C)SC

ion formed	atom	proton affinity (eV)
COC(=[OH+])CC(C)(C)SC	O	9.253
COC(=O)CC(C)(C)[SH+]C	S	9.239

### C=CS(=O)(=O)CCB(O)O

ion formed	atom	proton affinity (eV)
C=CS(=O)(=[OH+])CCB(O)O	O	8.640

### CSC1=CC(c2ccncc2)C1

ion formed	atom	proton affinity (eV)
CSC1=CC(c2cc[nH+]cc2)C1	N	9.954
C[SH+]C1=CC(c2ccncc2)C1	S	8.364